A relaxed molecule, computed positions (Å). Atoms in the order of the SMILES, hydrogens last

## C[S@](=O)C[C@](O)(C#N)c1cccs1

| atom | x (Å) | y (Å) | z (Å) |
| --- | --- | --- | --- |
| C1 | 2.649 | -1.839 | -0.980 |
| S2 | 2.747 | -0.601 | 0.311 |
| O3 | 2.537 | -1.318 | 1.607 |
| C4 | 1.210 | 0.323 | -0.021 |
| C5 | -0.056 | -0.221 | 0.678 |
| O6 | 0.122 | -0.264 | 2.066 |
| C7 | -0.409 | -1.558 | 0.136 |
| N8 | -0.681 | -2.585 | -0.322 |
| C9 | -1.199 | 0.715 | 0.383 |
| C10 | -2.089 | 0.675 | -0.654 |
| C11 | -2.965 | 1.795 | -0.655 |
| C12 | -2.710 | 2.650 | 0.379 |
| S13 | -1.423 | 2.104 | 1.366 |
| H14 | 1.751 | -2.441 | -0.869 |
| H15 | 3.536 | -2.455 | -0.863 |
| H16 | 2.675 | -1.334 | -1.945 |
| H17 | 1.073 | 0.392 | -1.099 |
| H18 | 1.379 | 1.323 | 0.380 |
| H19 | 0.960 | -0.738 | 2.223 |
| H20 | -2.126 | -0.129 | -1.373 |
| H21 | -3.750 | 1.947 | -1.378 |
| H22 | -3.230 | 3.558 | 0.631 |